Isomers, computed (gas phase, 298.15 K)

C13H26NOP (±0.7 kcal/mol)

| isomer | ΔH relative to the lowest isomer listed (kcal/mol) |
| --- | --- |
| CP(C)C[C@@](C)(C/C=N/O)C1CCCCC1 | 17.5 |
| CP(C)[C@@H]1CC[C@@H]2CCOCC[C@@H]2[C@H](N)C1 | 0.0 |

C13H14FN (±0.2 kcal/mol)

| isomer | ΔH relative to the lowest isomer listed (kcal/mol) |
| --- | --- |
| Nc1ccc([C@H]2C=C[C@@H](CF)C=C2)cc1 | 0.0 |
| Nc1ccc([C@H]2C=C[C@H](CF)C=C2)cc1 | 0.0 |

C14H25N3O3S (±0.9 kcal/mol)

| isomer | ΔH relative to the lowest isomer listed (kcal/mol) |
| --- | --- |
| CCOc1nccn1/C(=N\O[C@@](C)(CS)CC(C)C)OC | 48.8 |
| CO[C@@H]1c2nc[nH]c2[C@@](CSC)([C@@H](C)CO)CO[C@@H]1CN | 19.5 |
| CC(C)[C@@]1(CCO)CCCC[C@H]1NS(=O)(=O)c1cc[nH]n1 | 15.6 |
| O=C(N[C@@H]1CO[C@@H]2NCC[C@@H]2SC1)[C@H]1CCCCN[C@@H]1O | 0.0 |

C5H9BO3 (±0.19 kcal/mol)

| isomer | ΔH relative to the lowest isomer listed (kcal/mol) |
| --- | --- |
| CO/C=C\C=C/B(O)O | 3.2 |
| CO/C=C\C=C\B(O)O | 2.0 |
| CO/C=C/C=C\B(O)O | 0.7 |
| CO/C=C/C=C/B(O)O | 0.0 |

C11H17N3O2 (±0.7 kcal/mol)

| isomer | ΔH relative to the lowest isomer listed (kcal/mol) |
| --- | --- |
| CN(c1cocn1)[C@@H]1CNC[C@H]2OCC[C@@H]12 | 30.1 |
| O=C[C@@H]1CCC[C@H](CCCc2cn[nH]n2)O1 | 24.8 |
| c1nnc(OC[C@@]23CCCC[C@@H]2CCO3)[nH]1 | 16.3 |
| O=C(OC1CCCCCCC1)c1ncn[nH]1 | 0.0 |

C17H26FNO (±0.3 kcal/mol)

| isomer | ΔH relative to the lowest isomer listed (kcal/mol) |
| --- | --- |
| CCO[C@@H]1C[C@H](F)CC[C@H]1[C@@H](CC)c1ccc(N)cc1 | 1.3 |
| CCO[C@@H]1C[C@@H](F)CC[C@H]1[C@H](CC)c1ccc(N)cc1 | 0.5 |
| CCO[C@@H]1C[C@H](F)CC[C@@H]1[C@@H](CC)c1ccc(N)cc1 | 0.3 |
| CCO[C@@H]1C[C@@H](F)CC[C@H]1[C@@H](CC)c1ccc(N)cc1 | 0.0 |

C6H9BrO2 (±0.19 kcal/mol)

| isomer | ΔH relative to the lowest isomer listed (kcal/mol) |
| --- | --- |
| CC(=O)O[C@@H]1CC[C@@H]1Br | 1.0 |
| CC(=O)O[C@@H]1CC[C@H]1Br | 0.0 |

C13H14N4OS (±0.8 kcal/mol)

| isomer | ΔH relative to the lowest isomer listed (kcal/mol) |
| --- | --- |
| O=C(Cc1nnn[nH]1)[C@@H]1Cc2ccccc2CCS1 | 37.7 |
| O=C(Nc1nncc2ccccc12)[C@@H]1CCNCS1 | 25.7 |
| CC(=O)Nc1nnc2cc3c(cc2n1)SCCCC3 | 15.1 |
| O=C(N[C@@H]1CCc2ccccc2SC1)c1ncn[nH]1 | 0.0 |